Bonds broken and formed (computed, isolated molecules, 298.15 K, bond dissociation enthalpies in kJ/mol, from a machine-learned potential, ±2 kJ/mol)

CNC(=O)C(N)C(C)=O + hydrogen fluoride (F) → CC(=O)C(N)C(=O)NCF + hydrogen ([H][H])
Broken: C-H in CNC(=O)C(N)C(C)=O 389.6, F-H in hydrogen fluoride (F) 570.3
Formed: C-F in CC(=O)C(N)C(=O)NCF 453.1, H-H in hydrogen ([H][H]) 435.4
ΔH = 959.9 - 888.5 = 71.4 kJ/mol

CC(=O)NCPF + chlorine (ClCl) → CC(=O)NC(Cl)PF + hydrogen chloride (Cl)
Broken: C-H in CC(=O)NCPF 369.6, Cl-Cl in chlorine (ClCl) 242.0
Formed: C-Cl in CC(=O)NC(Cl)PF 302.2, H-Cl in hydrogen chloride (Cl) 431.1
ΔH = 611.6 - 733.3 = -121.7 kJ/mol